## Conformers (calculated, isolated molecules, atoms numbered as in the SMILES, hydrogens last, ±0.4 kJ/mol)

### COC(=O)C(N)N

conformer: shape | relative energy (kJ/mol)
1: C1-O2-C3-O4 0°; O2-C3-C5-N6 94°; C3-C5-N6-H12 51°; C3-C5-N7-H14 -165° | 0.00
2: C1-O2-C3-O4 2°; O2-C3-C5-N6 56°; C3-C5-N6-H12 -58°; C3-C5-N7-H14 58° | 1.15
3: C1-O2-C3-O4 0°; O2-C3-C5-N6 117°; C3-C5-N6-H12 59°; C3-C5-N7-H14 -179° | 2.72
4: C1-O2-C3-O4 -1°; O2-C3-C5-N6 30°; C3-C5-N6-H12 64°; C3-C5-N7-H14 164° | 3.30

### COC(=O)[C@H](N)N(C)C

1: C1-O2-C3-O4 0°; O2-C3-C5-N6 -149°; C3-C5-N6-H14 -41°; C3-C5-N7-C8 52° | 0.00
2: C1-O2-C3-O4 1°; O2-C3-C5-N6 32°; C3-C5-N6-H14 -169°; C3-C5-N7-C8 56° | 4.04
3: C1-O2-C3-O4 2°; O2-C3-C5-N6 -141°; C3-C5-N6-H14 -51°; C3-C5-N7-C8 72° | 4.33
4: C1-O2-C3-O4 1°; O2-C3-C5-N6 170°; C3-C5-N6-H14 36°; C3-C5-N7-C8 -81° | 6.02
5: C1-O2-C3-O4 -1°; O2-C3-C5-N6 -43°; C3-C5-N6-H14 52°; C3-C5-N7-C8 -73° | 7.41